Deprotonation enthalpy by substituent (calculated, isolated molecules, 298.15 K, from a machine-learned potential, ±1.8 kJ/mol)

substituent	molecule	product	deprotonation enthalpy (kJ/mol)
nitro	CC(CCO)[N+](=O)[O-]	C[C-](CCO)[N+](=O)[O-]	1447
formyl	CC(C=O)CCO	C[C-](C=O)CCO	1472
peroxycarboxy	CC(CCO)C(=O)OO	C[C-](CCO)C(=O)OO	1481
acetyl	CC(=O)C(C)CCO	CC(=O)[C-](C)CCO	1495
carboxy	CC(CCO)C(=O)O	C[C-](CCO)C(=O)O	1502
methoxycarbonyl	COC(=O)C(C)CCO	COC(=O)[C-](C)CCO	1517
methylsulfonyl	CC(CCO)S(C)(=O)=O	C[C-](CCO)S(C)(=O)=O	1522
carbamoyl	CC(CCO)C(N)=O	C[C-](CCO)C(N)=O	1531
cyano	CC(C#N)CCO	C[C-](C#N)CCO	1564